Enthalpies of homolysis, calculated (gas phase, 298.15 K, some bonds left out, machine-learned potential, ±0.02 eV):

C=CCC(=O)Nc1cccc(Br)c1

| bond | radicals formed | enthalpy of homolysis (eV) |
| --- | --- | --- |
| C-C | vinyl radical ([CH]=C) + [CH2]C(=O)Nc1cccc(Br)c1 | 4.220 |
| C-C | allyl radical ([CH2]C=C) + O=[C]Nc1cccc(Br)c1 | 3.201 |
| C-N | C=CC[C]=O + [NH]c1cccc(Br)c1 | 3.682 |
| C-N | C=CCC([NH])=O + Brc1c[c]ccc1 | 4.850 |
| C-Br | C=CCC(=O)Nc1c[c]ccc1 + bromine atom ([Br]) | 3.554 |
| C-H | [CH]=CCC(=O)Nc1cccc(Br)c1 + hydrogen atom ([H]) | 4.831 |
| C-H | C=[C]CC(=O)Nc1cccc(Br)c1 + hydrogen atom ([H]) | 4.695 |
| C-H | C=C[CH]C(=O)Nc1cccc(Br)c1 + hydrogen atom ([H]) | 3.692 |
| N-H | C=CCC(=O)[N]c1cccc(Br)c1 + hydrogen atom ([H]) | 4.257 |
| C-H | C=CCC(=O)Nc1[c]ccc(Br)c1 + hydrogen atom ([H]) | 4.936 |
| C-H | C=CCC(=O)Nc1c[c]cc(Br)c1 + hydrogen atom ([H]) | 4.886 |
| C-H | C=CCC(=O)Nc1cc[c]c(Br)c1 + hydrogen atom ([H]) | 4.976 |
| C-H | C=CCC(=O)Nc1[c]c(Br)ccc1 + hydrogen atom ([H]) | 4.961 |

NCc1c[nH]c2cc(Cc3ccccc3)ccc12

| bond | radicals formed | enthalpy of homolysis (eV) |
| --- | --- | --- |
| C-N | amino radical ([NH2]) + [CH2]c1c[nH]c2cc(Cc3ccccc3)ccc12 | 3.152 |
| C-C | [CH2]N + [c]1c[nH]c2cc(Cc3ccccc3)ccc12 | 4.445 |
| C-C | NCc1c[nH]c2c[c]ccc12 + benzyl radical ([CH2]c1ccccc1) | 3.935 |
| C-C | [CH2]c1ccc2c(CN)c[nH]c2c1 + phenyl radical ([c]1ccccc1) | 3.894 |
| N-H | [NH]Cc1c[nH]c2cc(Cc3ccccc3)ccc12 + hydrogen atom ([H]) | 4.342 |
| C-H | N[CH]c1c[nH]c2cc(Cc3ccccc3)ccc12 + hydrogen atom ([H]) | 3.558 |
| C-H | NCc1[c][nH]c2cc(Cc3ccccc3)ccc12 + hydrogen atom ([H]) | 5.164 |
| N-H | NCC1=C[N]c2cc(Cc3ccccc3)ccc21 + hydrogen atom ([H]) | 3.910 |
| C-H | NCc1c[nH]c2[c]c(Cc3ccccc3)ccc12 + hydrogen atom ([H]) | 4.914 |
| C-H | NCc1c[nH]c2cc([CH]c3ccccc3)ccc12 + hydrogen atom ([H]) | 3.582 |
| C-H | NCc1c[nH]c2cc(Cc3[c]cccc3)ccc12 + hydrogen atom ([H]) | 4.879 |
| C-H | NCc1c[nH]c2cc(Cc3c[c]ccc3)ccc12 + hydrogen atom ([H]) | 4.874 |
| C-H | NCc1c[nH]c2cc(Cc3cc[c]cc3)ccc12 + hydrogen atom ([H]) | 4.891 |
| C-H | NCc1c[nH]c2cc(Cc3ccccc3)[c]cc12 + hydrogen atom ([H]) | 4.915 |
| C-H | NCc1c[nH]c2cc(Cc3ccccc3)c[c]c12 + hydrogen atom ([H]) | 4.872 |

CP(CC(N)=O)c1nc(O)nc(C(F)(F)F)n1

| bond | radicals formed | enthalpy of homolysis (eV) |
| --- | --- | --- |
| C-P | methyl radical ([CH3]) + NC(=O)C[P]c1nc(O)nc(C(F)(F)F)n1 | 3.246 |
| C-P | C[P]c1nc(O)nc(C(F)(F)F)n1 + [CH2]C(N)=O | 3.147 |
| C-C | [CH2]P(C)c1nc(O)nc(C(F)(F)F)n1 + N[C]=O | 3.734 |
| C-N | CP(C[C]=O)c1nc(O)nc(C(F)(F)F)n1 + amino radical ([NH2]) | 4.345 |
| C-P | C[P]CC(N)=O + Oc1n[c]nc(C(F)(F)F)n1 | 3.778 |
| C-O | CP(CC(N)=O)c1n[c]nc(C(F)(F)F)n1 + hydroxyl radical ([OH]) | 5.212 |
| C-C | CP(CC(N)=O)c1n[c]nc(O)n1 + F[C](F)F | 4.416 |
| C-F | CP(CC(N)=O)c1nc(O)nc([C](F)F)n1 + fluorine atom ([F]) | 5.103 |
| C-H | [CH2]P(CC(N)=O)c1nc(O)nc(C(F)(F)F)n1 + hydrogen atom ([H]) | 4.290 |
| C-H | CP([CH]C(N)=O)c1nc(O)nc(C(F)(F)F)n1 + hydrogen atom ([H]) | 4.180 |
| N-H | CP(CC([NH])=O)c1nc(O)nc(C(F)(F)F)n1 + hydrogen atom ([H]) | 4.937 |
| O-H | CP(CC(N)=O)c1nc([O])nc(C(F)(F)F)n1 + hydrogen atom ([H]) | 4.937 |

CNC12CCCCC1(NO)CCCS2

| bond | radicals formed | enthalpy of homolysis (eV) |
| --- | --- | --- |
| C-N | methyl radical ([CH3]) + [NH]C12CCCCC1(NO)CCCS2 | 3.564 |
| C-N | C[NH] + ONC12CCCC[C]1SCCC2 | 3.273 |
| C-N | CNC12CCCC[C]1CCCS2 + [NH]O | 2.931 |
| N-O | CNC12CCCCC1([NH])CCCS2 + hydroxyl radical ([OH]) | 2.693 |
| C-H | [CH2]NC12CCCCC1(NO)CCCS2 + hydrogen atom ([H]) | 3.984 |
| N-H | C[N]C12CCCCC1(NO)CCCS2 + hydrogen atom ([H]) | 4.044 |
| C-H | CNC12[CH]CCCC1(NO)CCCS2 + hydrogen atom ([H]) | 4.285 |
| C-H | CNC12C[CH]CCC1(NO)CCCS2 + hydrogen atom ([H]) | 4.278 |
| C-H | CNC12CC[CH]CC1(NO)CCCS2 + hydrogen atom ([H]) | 4.247 |
| C-H | CNC12CCC[CH]C1(NO)CCCS2 + hydrogen atom ([H]) | 4.343 |
| N-H | CNC12CCCCC1([N]O)CCCS2 + hydrogen atom ([H]) | 3.555 |
| O-H | CNC12CCCCC1(N[O])CCCS2 + hydrogen atom ([H]) | 3.254 |
| C-H | CNC12CCCCC1(NO)[CH]CCS2 + hydrogen atom ([H]) | 4.258 |
| C-H | CNC12CCCCC1(NO)C[CH]CS2 + hydrogen atom ([H]) | 4.236 |
| C-H | CNC12CCCCC1(NO)CC[CH]S2 + hydrogen atom ([H]) | 4.028 |

O=C(O)CNC(=O)NCCO

| bond | radicals formed | enthalpy of homolysis (eV) |
| --- | --- | --- |
| C-O | O=[C]CNC(=O)NCCO + hydroxyl radical ([OH]) | 4.756 |
| C-C | O=[C]O + [CH2]NC(=O)NCCO | 3.725 |
| C-N | [CH2]C(=O)O + [NH]C(=O)NCCO | 3.777 |
| C-N | [NH]CC(=O)O + O=[C]NCCO | 4.110 |
| C-N | O=[C]NCC(=O)O + [NH]CCO | 4.105 |
| C-N | [NH]C(=O)NCC(=O)O + [CH2]CO | 4.041 |
| C-C | [CH2]NC(=O)NCC(=O)O + [CH2]O | 3.561 |
| C-O | [CH2]CNC(=O)NCC(=O)O + hydroxyl radical ([OH]) | 4.174 |
| C-H | O=C(O)[CH]NC(=O)NCCO + hydrogen atom ([H]) | 3.580 |
| N-H | O=C(O)C[N]C(=O)NCCO + hydrogen atom ([H]) | 4.502 |
| N-H | O=C(O)CNC(=O)[N]CCO + hydrogen atom ([H]) | 4.465 |
| C-H | O=C(O)CNC(=O)N[CH]CO + hydrogen atom ([H]) | 4.070 |
| C-H | O=C(O)CNC(=O)NC[CH]O + hydrogen atom ([H]) | 4.027 |
| O-H | [O]CCNC(=O)NCC(=O)O + hydrogen atom ([H]) | 4.555 |

CS(=O)(=O)N1CCC(C=O)CC1=O

| bond | radicals formed | enthalpy of homolysis (eV) |
| --- | --- | --- |
| C-S | methyl radical ([CH3]) + O=CC1CCN([S](=O)=O)C(=O)C1 | 3.324 |
| N-S | C[S](=O)=O + O=CC1CC[N]C(=O)C1 | 3.264 |
| C-C | CS(=O)(=O)N1CC[CH]CC1=O + formyl radical ([CH]=O) | 3.491 |
| C-H | [CH2]S(=O)(=O)N1CCC(C=O)CC1=O + hydrogen atom ([H]) | 4.529 |
| C-H | CS(=O)(=O)N1[CH]CC(C=O)CC1=O + hydrogen atom ([H]) | 4.042 |
| C-H | CS(=O)(=O)N1C[CH]C(C=O)CC1=O + hydrogen atom ([H]) | 4.317 |
| C-H | CS(=O)(=O)N1CC[C](C=O)CC1=O + hydrogen atom ([H]) | 3.815 |
| C-H | CS(=O)(=O)N1CCC([C]=O)CC1=O + hydrogen atom ([H]) | 3.899 |
| C-H | CS(=O)(=O)N1CCC(C=O)[CH]C1=O + hydrogen atom ([H]) | 4.058 |

O=C(O)CNC(=O)OCF

| bond | radicals formed | enthalpy of homolysis (eV) |
| --- | --- | --- |
| C-O | O=[C]CNC(=O)OCF + hydroxyl radical ([OH]) | 4.788 |
| C-C | O=[C]O + [CH2]NC(=O)OCF | 3.745 |
| C-N | [CH2]C(=O)O + [NH]C(=O)OCF | 4.043 |
| C-N | [NH]CC(=O)O + O=[C]OCF | 4.452 |
| C-O | O=[C]NCC(=O)O + [O]CF | 4.127 |
| C-O | [O]C(=O)NCC(=O)O + [CH2]F | 4.138 |
| C-F | [CH2]OC(=O)NCC(=O)O + fluorine atom ([F]) | 5.018 |
| O-H | [O]C(=O)CNC(=O)OCF + hydrogen atom ([H]) | 4.843 |
| C-H | O=C(O)[CH]NC(=O)OCF + hydrogen atom ([H]) | 3.669 |
| N-H | O=C(O)C[N]C(=O)OCF + hydrogen atom ([H]) | 4.805 |
| C-H | O=C(O)CNC(=O)O[CH]F + hydrogen atom ([H]) | 4.424 |

CC(=O)OCC(=O)OC[N+](=O)[O-]

| bond | radicals formed | enthalpy of homolysis (eV) |
| --- | --- | --- |
| C-C | methyl radical ([CH3]) + O=[C]OCC(=O)OC[N+](=O)[O-] | 4.216 |
| C-O | acetyl radical (C[C]=O) + [O]CC(=O)OC[N+](=O)[O-] | 4.437 |
| C-O | CC([O])=O + [CH2]C(=O)OC[N+](=O)[O-] | 3.583 |
| C-C | [CH2]OC(C)=O + O=[C]OC[N+](=O)[O-] | 4.091 |
| C-O | CC(=O)OC[C]=O + [O]C[N+](=O)[O-] | 4.295 |
| C-O | CC(=O)OCC([O])=O + [CH2][N+](=O)[O-] | 3.874 |
| C-H | [CH2]C(=O)OCC(=O)OC[N+](=O)[O-] + hydrogen atom ([H]) | 4.286 |
| C-H | CC(=O)O[CH]C(=O)OC[N+](=O)[O-] + hydrogen atom ([H]) | 4.024 |
| C-H | CC(=O)OCC(=O)O[CH][N+](=O)[O-] + hydrogen atom ([H]) | 4.347 |
| C-N | [CH2]OC(=O)COC(C)=O + O=[N+][O-] | 2.559 |